Tautomers (calculated, gas phase, 298.15 K, ±0.5 kcal/mol):

tautomer A: tautomer B, ΔH (A to B) (kcal/mol), ΔG (A to B) (kcal/mol), B at equilibrium (%)
- CC=CC(O)=CC=CCN: C=CCC(=O)C=CCCN, -1.7, -1.7, 94
- CC=CC(=O)CC=CCN: C=CCC(=O)C=CCCN, 2.1, 2.3, 2
- CC=CC(=O)C=CCCN: C=CCC(=O)C=CCCN, 4.3, 4.6, <1
- C=CC=C(O)CC=CCN: C=CCC(=O)C=CCCN, -7.1, -7.4, >99